**Isomers (calculated, gas phase, 298.15 K)**

**C10H11NO2S (±3 kJ/mol)**

| isomer | ΔH relative to the lowest isomer listed (kJ/mol) |
| --- | --- |
| C=CCSCc1ccc([N+](=O)[O-])cc1 | 397 |
| C#CCS(=O)(=O)NCc1ccccc1 | 286 |
| C#CCNS(=O)(=O)Cc1ccccc1 | 284 |
| N#Cc1ccc(COCOCS)cc1 | 188 |
| CS(=O)(=O)[C@@H](C#N)Cc1ccccc1 | 142 |
| CS(=O)(=O)CCc1ccc(C#N)cc1 | 121 |
| NC(=O)[C@@H]1CC[C@@H](c2cccs2)C1=O | 35 |
| CC[C@@H]1C(=O)NC(=O)[C@H]1c1cccs1 | 0 |

**C8H14O (±0.8 kJ/mol)**

| isomer | ΔH relative to the lowest isomer listed (kJ/mol) |
| --- | --- |
| C=CC[C@@H]1O[C@@H]1C(C)C | 5 |
| C=CC[C@@H]1O[C@H]1C(C)C | 0 |

**C9H14 (±0.8 kJ/mol)**

| isomer | ΔH relative to the lowest isomer listed (kJ/mol) |
| --- | --- |
| C=C/C=C\CC1CCC1 | 5 |
| C=C/C=C/CC1CCC1 | 0 |